Reaction enthalpies from bond strengths (calculated, isolated molecules, 298.15 K, bond dissociation enthalpies in kcal/mol, machine-learned potential, ±0.5 kcal/mol)

NCc1cc(Cl)on1 + O -> OCc1cc(Cl)on1 + N; broken C-N in NCc1cc(Cl)on1 76.7, O-H in O 118.6; formed C-O in OCc1cc(Cl)on1 84.1, N-H in N 107.2; ΔH 195.3 - 191.3 = 4.0 kcal/mol

Nc1cc(F)no1 + N -> NF + Nc1ccno1; broken F-C in Nc1cc(F)no1 127.4, N-H in N 107.2; formed F-N in NF 69.7, C-H in Nc1ccno1 116.0; ΔH 234.6 - 185.7 = 48.9 kcal/mol

Nc1cc(N)on1 + [H][H] -> N + Nc1ccno1; broken N-C in Nc1cc(N)on1 109.3, H-H in [H][H] 104.1; formed N-H in N 107.2, C-H in Nc1ccno1 116.0; ΔH 213.4 - 223.2 = -9.8 kcal/mol

Nc1cc(S)no1 + N -> NS + Nc1ccno1; broken S-C in Nc1cc(S)no1 91.4, N-H in N 107.2; formed S-N in NS 66.6, C-H in Nc1ccno1 116.0; ΔH 198.6 - 182.6 = 16.0 kcal/mol